Calculated geometry and vibrations (gas phase, Å, at the energy minimum)

CN(C)[C@@]12CC[C@@H]1SCCC[C@H]2NCc1cncc(C(N)=O)c1, C17H26N4OS:

49
C17H26N4OS
C 3.5051 -0.6291 1.6889
N 2.0808 -0.3906 1.8560
C 1.6804 -0.9036 3.1595
C 1.2618 -0.7665 0.7110
C 1.5985 0.0227 -0.5903
C 1.4528 -1.2717 -1.4150
C 1.5868 -2.0761 -0.1077
S 0.7839 -3.6790 0.0748
C -0.9404 -3.2782 -0.2871
C -1.7267 -2.7107 0.8955
C -0.9242 -1.7509 1.7659
C -0.2462 -0.6073 0.9850
N -0.4817 0.6775 1.6447
C -1.7510 1.3026 1.2923
C -1.9028 1.6283 -0.1746
C -2.6740 0.8336 -1.0224
N -2.7948 1.0227 -2.3386
C -2.1202 2.0439 -2.8671
C -1.3173 2.9061 -2.1209
C -0.5741 4.0633 -2.7087
N -0.3920 4.0393 -4.0589
O -0.1773 4.9802 -2.0154
C -1.2211 2.6929 -0.7507
H 3.7738 -1.6911 1.7842
H 4.0398 -0.0837 2.4651
H 3.8617 -0.2733 0.7266
H 0.6691 -0.5909 3.3943
H 1.7589 -1.9973 3.2328
H 2.3488 -0.4731 3.9049
H 2.6146 0.4049 -0.5979
H 0.9164 0.8389 -0.8260
H 2.2056 -1.4722 -2.1732
H 0.4679 -1.3598 -1.8690
H 2.6380 -2.3188 0.0485
H -0.9539 -2.5944 -1.1351
H -1.3866 -4.2091 -0.6343
H -2.0762 -3.5324 1.5225
H -2.6181 -2.2125 0.5013
H -0.1846 -2.3324 2.3083
H -1.5817 -1.3059 2.5148
H -0.7034 -0.5974 -0.0153
H 0.2937 1.3045 1.4685
H -1.8494 2.2143 1.8818
H -2.5589 0.6334 1.5976
H -3.2316 -0.0019 -0.6125
H -2.2578 2.1916 -3.9314
H -0.4753 3.1830 -4.5722
H 0.1943 4.7602 -4.4400
H -0.6115 3.3660 -0.1601

Frequencies (harmonic, cm-1): 12, 26, 32, 51, 73, 85, 102, 116, 150, 169, 177, 198, 208, 251, 256, 259, 269, 280, 324, 332, 338, 348, 362, 378, 383, 390, 399, 409, 433, 464, 477, 504, 525, 537, 558, 565, 600, 624, 626, 696, 702, 711, 722, 762, 764, 774, 780, 864, 886, 906, 916, 922, 937, 947, 960, 975, 977, 984, 1001, 1019, 1031, 1043, 1049, 1076, 1087, 1098, 1101, 1109, 1120, 1125, 1137, 1146, 1162, 1185, 1186, 1196, 1211, 1229, 1245, 1246, 1255, 1258, 1270, 1280, 1292, 1296, 1304, 1315, 1344, 1352, 1365, 1367, 1377, 1389, 1401, 1413, 1442, 1460, 1467, 1470, 1481, 1488, 1489, 1491, 1494, 1498, 1501, 1507, 1512, 1525, 1531, 1616, 1630, 1646, 1759, 2956, 2957, 2962, 3016, 3038, 3055, 3061, 3072, 3072, 3078, 3079, 3082, 3083, 3092, 3111, 3126, 3134, 3137, 3150, 3152, 3162, 3166, 3180, 3523, 3602, 3736
Zero-point energy: 1109 kJ/mol
Entropy at 298.15 K (vibrations below 60 cm^-1 counted as 60): 641.3 J/(mol K)
Rotational constants (GHz): 0.382, 0.154, 0.143

CN(C)[C@@]12CC[C@H]1SCCC[C@H]2NCc1cncc(C(N)=O)c1, C17H26N4OS:

49
C17H26N4OS
C -1.0252 3.3356 -0.6429
N -1.5262 2.1516 -1.3291
C -2.9639 2.3151 -1.5252
C -1.1312 0.9029 -0.6703
C -1.9464 0.5218 0.6045
C -2.8122 -0.4482 -0.2406
C -1.7115 -0.3951 -1.3173
S -2.0747 -0.5158 -3.0731
C -0.6004 0.3137 -3.7426
C 0.7301 0.0306 -3.0370
C 1.1026 0.9835 -1.8917
C 0.3925 0.7578 -0.5540
N 0.9811 1.5056 0.5639
C 2.1558 0.8466 1.1281
C 1.7548 -0.3448 1.9561
C 0.9120 -0.1815 3.0603
N 0.4896 -1.1784 3.8343
C 0.9105 -2.4106 3.5265
C 1.7553 -2.6900 2.4588
C 2.2139 -4.0659 2.0968
N 2.0873 -5.0193 3.0619
O 2.6530 -4.3164 0.9901
C 2.1735 -1.6288 1.6567
H 0.0467 3.4487 -0.7892
H -1.4976 4.2111 -1.0841
H -1.2367 3.3367 0.4341
H -3.3640 1.4890 -2.1020
H -3.1236 3.2283 -2.0965
H -3.5210 2.4088 -0.5821
H -2.4661 1.3379 1.1033
H -1.3283 0.0056 1.3370
H -3.7492 -0.0009 -0.5601
H -3.0109 -1.4303 0.1810
H -1.0042 -1.1914 -1.0884
H -0.7858 1.3864 -3.7589
H -0.5510 -0.0456 -4.7700
H 1.5108 0.1293 -3.7946
H 0.7663 -1.0082 -2.6989
H 0.9300 2.0104 -2.2225
H 2.1764 0.8819 -1.7119
H 0.5413 -0.2902 -0.2800
H 1.2368 2.4403 0.2798
H 2.8788 0.5177 0.3692
H 2.6659 1.5720 1.7638
H 0.5547 0.8093 3.3135
H 0.5233 -3.2032 4.1550
H 1.9835 -4.7625 4.0246
H 2.4906 -5.9155 2.8555
H 2.8130 -1.8355 0.8081

Frequencies (harmonic, cm-1): 11, 17, 36, 54, 75, 101, 116, 132, 152, 170, 186, 197, 203, 218, 251, 254, 274, 297, 309, 316, 329, 338, 344, 362, 369, 377, 398, 423, 435, 466, 480, 489, 506, 520, 557, 586, 610, 626, 630, 660, 696, 709, 726, 765, 770, 795, 828, 856, 890, 915, 923, 926, 930, 948, 965, 983, 987, 996, 1014, 1023, 1039, 1044, 1063, 1071, 1085, 1094, 1098, 1106, 1116, 1123, 1136, 1141, 1173, 1188, 1193, 1199, 1223, 1241, 1245, 1251, 1253, 1261, 1267, 1278, 1291, 1299, 1309, 1324, 1339, 1350, 1356, 1375, 1380, 1388, 1389, 1434, 1440, 1460, 1463, 1471, 1480, 1482, 1488, 1492, 1495, 1499, 1504, 1509, 1516, 1526, 1539, 1619, 1631, 1651, 1757, 2958, 2970, 2980, 3020, 3026, 3030, 3053, 3061, 3068, 3070, 3070, 3077, 3084, 3086, 3089, 3111, 3121, 3123, 3145, 3163, 3166, 3173, 3187, 3554, 3604, 3737
Zero-point energy: 1109 kJ/mol
Entropy at 298.15 K (vibrations below 60 cm^-1 counted as 60): 640.2 J/(mol K)
Rotational constants (GHz): 0.395, 0.145, 0.134

CN(C)[C@@]12CCC[C@H](S)N[C@@]1(Cl)COCC2, C11H21ClN2OS:

37
C11H21ClN2OS
C -1.6191 -0.8092 -1.3806
N -1.2485 0.2321 -0.4325
C -2.1671 1.3469 -0.6103
C 0.1701 0.6477 -0.2627
C 0.2371 1.4752 1.0389
C -0.4212 0.8625 2.2633
C 0.1537 -0.4796 2.7060
C -0.1826 -1.6321 1.7619
S -0.0102 -3.2372 2.5965
N 0.5694 -1.7030 0.5084
C 1.0883 -0.6155 -0.1978
Cl 2.7731 -0.0777 0.5251
C 1.5189 -1.1296 -1.5853
O 2.0751 -0.1452 -2.4087
C 1.1253 0.8748 -2.6623
C 0.7265 1.5688 -1.3747
H -1.1022 -1.7357 -1.1581
H -2.6866 -0.9906 -1.2550
H -1.4607 -0.5402 -2.4330
H -1.9968 2.1296 0.1218
H -2.1174 1.7950 -1.6125
H -3.1819 0.9769 -0.4683
H -0.2167 2.4467 0.8377
H 1.2817 1.6819 1.2517
H -1.4932 0.7434 2.0940
H -0.3076 1.5681 3.0892
H -0.2786 -0.7328 3.6742
H 1.2361 -0.4194 2.8333
H -1.2474 -1.5760 1.5235
H 1.1982 -2.9886 3.1196
H 1.1832 -2.5027 0.4885
H 0.6512 -1.5795 -2.0714
H 2.2778 -1.8968 -1.4411
H 0.2580 0.4514 -3.1799
H 1.6105 1.5785 -3.3352
H 1.6129 2.0658 -0.9783
H -0.0093 2.3460 -1.5860

Frequencies (harmonic, cm-1): 54, 67, 133, 142, 148, 179, 208, 224, 241, 253, 264, 280, 290, 295, 306, 336, 348, 357, 377, 409, 431, 453, 472, 490, 516, 538, 552, 560, 611, 658, 680, 750, 781, 832, 864, 895, 924, 953, 966, 981, 1019, 1020, 1027, 1052, 1073, 1084, 1110, 1119, 1127, 1140, 1161, 1182, 1186, 1195, 1213, 1251, 1253, 1269, 1279, 1290, 1298, 1307, 1338, 1351, 1370, 1385, 1388, 1391, 1403, 1412, 1426, 1441, 1468, 1471, 1483, 1486, 1491, 1499, 1503, 1512, 1516, 1524, 1530, 1536, 2687, 2961, 2971, 3016, 3034, 3039, 3050, 3052, 3053, 3060, 3074, 3076, 3081, 3099, 3101, 3110, 3113, 3133, 3153, 3160, 3574
Zero-point energy: 843 kJ/mol
Entropy at 298.15 K (vibrations below 60 cm^-1 counted as 60): 521.2 J/(mol K)
Rotational constants (GHz): 0.595, 0.382, 0.332